## Bond dissociation enthalpies (computed, isolated molecules, 298.15 K, ±0.5 kcal/mol)

### COCCC(N)(O)CO

bond: radicals formed; bond dissociation enthalpy (kcal/mol)
C-O: [CH3] (methyl radical) + NC(O)(CO)CC[O]; 85.8
C-O: C[O] (methoxy radical) + [CH2]CC(N)(O)CO; 88.2
C-C: [CH2]OC + [CH2]C(N)(O)CO; 90.2
C-C: [CH2]COC + N[C](O)CO; 90.5
C-N: COCC[C](O)CO + [NH2] (amino radical); 88.8
C-O: COCC[C](N)CO + [OH] (hydroxyl radical); 98.2
C-C: COCC[C](N)O + [CH2]O; 85.4
C-O: [CH2]C(N)(O)CCOC + [OH] (hydroxyl radical); 98.8
C-H: [CH2]OCCC(N)(O)CO + [H] (hydrogen atom); 97.3
C-H: CO[CH]CC(N)(O)CO + [H] (hydrogen atom); 95.9
C-H: COC[CH]C(N)(O)CO + [H] (hydrogen atom); 100.6
N-H: COCCC([NH])(O)CO + [H] (hydrogen atom); 102.8
O-H: COCCC(N)([O])CO + [H] (hydrogen atom); 109.4
C-H: COCCC(N)(O)[CH]O + [H] (hydrogen atom); 95.8
O-H: COCCC(N)(O)C[O] + [H] (hydrogen atom); 108.5

### COCCC(N)O

C-O: [CH3] (methyl radical) + NC(O)CC[O]; 84.9
C-O: C[O] (methoxy radical) + [CH2]CC(N)O; 88.0
C-C: [CH2]OC + [CH2]C(N)O; 89.5
C-C: [CH2]COC + N[CH]O; 89.5
C-N: COCC[CH]O + [NH2] (amino radical); 87.4
C-O: COCC[CH]N + [OH] (hydroxyl radical); 94.9
C-H: [CH2]OCCC(N)O + [H] (hydrogen atom); 97.9
C-H: CO[CH]CC(N)O + [H] (hydrogen atom); 95.6
C-H: COC[CH]C(N)O + [H] (hydrogen atom); 101.8
C-H: COCC[C](N)O + [H] (hydrogen atom); 93.4
N-H: COCCC([NH])O + [H] (hydrogen atom); 101.9
O-H: COCCC(N)[O] + [H] (hydrogen atom); 107.3